Computed tautomers (isolated molecules, 298.15 K, ±2 kJ/mol)

| tautomer A | tautomer B | ΔH (A to B) (kJ/mol) | ΔG (A to B) (kJ/mol) | B at equilibrium (%) |
| --- | --- | --- | --- | --- |
| COC(=O)c1cccc2cc[nH]c12 | COC(=O)C1C=CC=C2C=CN=C21 | 185.8 | 181.8 | <1 |